# Conformers of CS(=O)(=O)[C@@]12CSC[C@H]1CC[C@H]2Cn1cccn1 (computed, gas phase, atoms numbered as in the SMILES, hydrogens last, from a machine-learned potential, ±0.1 kcal/mol)

{"conformer": "1", "shape": "C1-S2-C5-C6 12°; C11-C12-C13-N14 170°; C12-C13-N14-C15 -117°", "relative_energy_kcal_per_mol": 0.00}
{"conformer": "2", "shape": "C1-S2-C5-C6 28°; C11-C12-C13-N14 -166°; C12-C13-N14-C15 87°", "relative_energy_kcal_per_mol": 0.23}
{"conformer": "3", "shape": "C1-S2-C5-C6 -65°; C11-C12-C13-N14 -61°; C12-C13-N14-C15 116°", "relative_energy_kcal_per_mol": 1.22}